# Calculated reaction energies (isolated molecules, 298.15 K, machine-learned potential, ±0.8 kcal/mol)

reaction: type; reaction enthalpy (kcal/mol); ΔG (kcal/mol)
- CC(=O)NN1CCN(C(N)=O)CC1 + chlorine (ClCl) → NC(=O)N1CCN(NC(=O)CCl)CC1 + hydrogen chloride (Cl): chlorination of a saturated carbon; -26.2; -24.9
- CC(=O)NN1CCN(C(N)=O)CC1 + chlorine (ClCl) → CC(=O)NN1CCN(C(N)=O)CC1Cl + hydrogen chloride (Cl): chlorination of a saturated carbon; -35.3; -34.2
- CC(=O)NN1CCN(CN)CC1 + chlorine (ClCl) → NCN1CCN(NC(=O)CCl)CC1 + hydrogen chloride (Cl): chlorination of a saturated carbon; -24.1; -23.1
- CC(=O)NN1CCN(CN)CC1 + methane (C) → ethane (CC) + NCN1CCN(NC=O)CC1: exchange of groups with methane; 8.7; 8.1
- CC(=O)NN1CCN(Cc2ccccc2)CC1 + chlorine (ClCl) → CC(=O)NN1CCN(Cc2ccc(Cl)cc2)CC1 + hydrogen chloride (Cl): chlorination of the aromatic ring; -28.5; -27.8
- CC(=O)NN1CCN(Cc2ccccc2)CC1 + chlorine (ClCl) → CC(=O)NN1CCN(C(Cl)c2ccccc2)CC1 + hydrogen chloride (Cl): chlorination of a saturated carbon; -33.1; -32.3